## Heats of reaction, calculated (gas phase, 298.15 K, machine-learned potential, ±2 kJ/mol)

reaction	ΔH (kJ/mol)	ΔG (kJ/mol)
C1=C(c2ccco2)C1 + Br (hydrogen bromide) = BrC1CC1c1ccco1	-151	-105
C1=C(c2ccco2)C1 + Cl (hydrogen chloride) = ClC1(c2ccco2)CC1	-141	-94
C1=C(c2ccco2)C1 + O (water) = OC1CC1c1ccco1	-125	-77
C1=C(c2ccco2)C1 + Br (hydrogen bromide) = BrC1(c2ccco2)CC1	-149	-102
C1=C(c2ccco2)C1 + Cl (hydrogen chloride) = ClC1CC1c1ccco1	-144	-98
C1=C(c2ccco2)C1 + O[N+](=O)[O-] (nitric acid) = O=[N+]([O-])c1coc(C2=CC2)c1 + O (water)	-111	-107
C1=C(c2ccco2)C1 + ClCl (chlorine) = ClC1C=C1c1ccco1 + Cl (hydrogen chloride)	-140	-138
C1=C(c2ccco2)C1 + O[N+](=O)[O-] (nitric acid) = O=[N+]([O-])c1ccc(C2=CC2)o1 + O (water)	-105	-100
C=C(O)C[SiH3] + BrBr (bromine) = OC(Br)(C[SiH3])CBr	-109	-60
C=C(O)C[SiH3] + [H][H] (hydrogen) = CC(O)C[SiH3]	-103	-66
C=C(O)C[SiH3] + C=CC=C (1,3-butadiene) = OC1(C[SiH3])CC=CCC1	-153	-89
C=C(O)C[SiH3] + Br (hydrogen bromide) = OC(C[SiH3])CBr	-52	-6
C=C(O)C[SiH3] + Br (hydrogen bromide) = CC(O)(Br)C[SiH3]	-69	-23
C=C(O)C[SiH3] + Cl (hydrogen chloride) = OC(C[SiH3])CCl	-43	3
C=C(O)C[SiH3] + O (water) = OCC(O)C[SiH3]	-18	29
C=C(O)C[SiH3] + Cl (hydrogen chloride) = CC(O)(Cl)C[SiH3]	-64	-18
CCC(C)OC(C)=O + C (methane) = CCC (propane) + CCOC(C)=O (ethyl acetate)	28	20
CCC(C)OC(C)=O + O (water) = CC(=O)O (acetic acid) + CCC(C)O	19	13
CCC(C)OC(C)=O + C (methane) = CC (ethane) + CCCOC(C)=O	28	23
CCC(C)OC(C)=O + ClCl (chlorine) = CCC(C)(Cl)OC(C)=O + Cl (hydrogen chloride)	-120	-114
CCC(C)OC(C)=O + ClCl (chlorine) = CCC(CCl)OC(C)=O + Cl (hydrogen chloride)	-114	-111
O=NCCS + ClCl (chlorine) = O=NC(Cl)CS + Cl (hydrogen chloride)	-120	-115
O=NCCS + C (methane) = CCN=O + CS (methanethiol)	8	2
O=NCCS + ClCl (chlorine) = O=NCC(S)Cl + Cl (hydrogen chloride)	-112	-109
O=NCCS + C (methane) = CCS + CN=O	12	4
O=C(O)CC1C=CC1 + CN (methylamine) = CNC(=O)CC1C=CC1 + O (water)	-25	-23
O=C(O)CC1C=CC1 + ClCl (chlorine) = O=C(O)CC1C=CC1Cl + Cl (hydrogen chloride)	-129	-126
O=C(O)CC1C=CC1 + Br (hydrogen bromide) = O=C(O)CC1CC(Br)C1	-93	-48
O=C(O)CC1C=CC1 + Br (hydrogen bromide) = O=C(O)CC1CCC1Br	-95	-50
O=C(O)CC1C=CC1 + BrBr (bromine) = O=C(O)CC1CC(Br)C1Br	-145	-96
O=C(O)CC1C=CC1 + C (methane) = CCC1C=CC1 + O=CO (formic acid)	42	34
O=C(O)CC1C=CC1 = CC1C=CC1 + O=C=O (carbon dioxide)	-26	-70
O=C(O)CC1C=CC1 + C (methane) = CC(=O)O (acetic acid) + CC1C=CC1	12	2
CC(=O)C(NN)C(=O)O + ClCl (chlorine) = CC(=O)C(Cl)(NN)C(=O)O + Cl (hydrogen chloride)	-121	-113
CC(=O)C(NN)C(=O)O = CC(=O)CNN + O=C=O (carbon dioxide)	-32	-77
CC(=O)C(NN)C(=O)O + NO (hydroxylamine) = CC(=NO)C(NN)C(=O)O + O (water)	-45	-34
CC(=O)C(NN)C(=O)O + CN (methylamine) = CNC(=O)C(NN)C(C)=O + O (water)	-47	-40
CC(=O)C(NN)C(=O)O + ClCl (chlorine) = NNC(C(=O)O)C(=O)CCl + Cl (hydrogen chloride)	-106	-99
CC(=O)C(NN)C(=O)O + C (methane) = CC (ethane) + NNC(C=O)C(=O)O	37	38
CC(=O)C(NN)C(=O)O + O (water) = CC(O)(O)C(NN)C(=O)O	-39	17
CC(=O)C(NN)C(=O)O + C#N (hydrogen cyanide) = CC(O)(C#N)C(NN)C(=O)O	-37	12
CC(=O)CCCl + ClCl (chlorine) = CC(=O)CC(Cl)Cl + Cl (hydrogen chloride)	-111	-106
CC(=O)CCCl + O (water) = CC(=O)CCO + Cl (hydrogen chloride)	16	21
CC(=O)CCCl + ClCl (chlorine) = O=C(CCl)CCCl + Cl (hydrogen chloride)	-103	-98
CC(=O)CCCl = C=CC(C)=O + Cl (hydrogen chloride)	59	18
CC(=O)CCCl + CO (methanol) = COC(C)(O)CCCl	-35	23
CC(=O)CCCl + C (methane) = CCC(C)=O (2-butanone) + CCl (chloromethane)	16	11
CC(=O)CCCl + [H][H] (hydrogen) = CC(O)CCCl	-61	-21
CC(=O)CCCl + O (water) = CC(O)(O)CCCl	-25	29
CC(=O)OC1CCN=N1 + ClCl (chlorine) = O=C(CCl)OC1CCN=N1 + Cl (hydrogen chloride)	-94	-91
CC(=O)OC1CCN=N1 + O (water) = CC(=O)O (acetic acid) + OC1CCN=N1	4	-1
CC(=O)OC1CCN=N1 + C (methane) = CC (ethane) + O=COC1CCN=N1	43	43
CC(=O)OC1CCN=N1 + ClCl (chlorine) = CC(=O)OC1CC(Cl)N=N1 + Cl (hydrogen chloride)	-116	-112